Computed electron affinities of radicals (isolated molecules, 298.15 K, from a machine-learned potential, ±2 kJ/mol):

| radical | anion | electron affinity (kJ/mol) |
| --- | --- | --- |
| C[N]C1CCC(SCC(C(=O)OC)N(C)Cc2nnon2)C1 | C[N-]C1CCC(SCC(C(=O)OC)N(C)Cc2nnon2)C1 | 145 |
| [CH2]C(=O)NCC(C)CC1CC1 | [CH2-]C(=O)NCC(C)CC1CC1 | 158 |
| CNC1CCC(SC[C](C(=O)OC)N(C)Cc2nnon2)C1 | CNC1CCC(SC[C-](C(=O)OC)N(C)Cc2nnon2)C1 | 194 |
| [CH2]C(=O)c1cc2ccccc2[nH]1 | [CH2-]C(=O)c1cc2ccccc2[nH]1 | 224 |
| CC(=O)CCC(=O)[CH]Br | CC(=O)CCC(=O)[CH-]Br | 230 |
| [CH2]C(=O)CCC(=O)CBr | [CH2-]C(=O)CCC(=O)CBr | 232 |
| CC(=O)[CH]CC(=O)CBr | CC(=O)[CH-]CC(=O)CBr | 238 |
| CC(=O)C[CH]C(=O)CBr | CC(=O)C[CH-]C(=O)CBr | 249 |
| CC(=O)[N]CC(C)CC1CC1 | CC(=O)[N-]CC(C)CC1CC1 | 266 |
| CC(=O)C1=Cc2ccccc2[N]1 | CC(=O)c1cc2ccccc2[n-]1 | 279 |